A relaxed molecule: calculated positions (Å); atoms in the order of the SMILES, hydrogens last

# N#C[C@](O)(CC1CC1)c1ccco1

atom	x (Å)	y (Å)	z (Å)
N1	-0.65	1.96	-2.44
C2	-0.56	1.39	-1.44
C3	-0.39	0.63	-0.16
O4	0.02	1.52	0.86
C5	0.63	-0.49	-0.39
C6	1.98	0.02	-0.77
C7	3.19	-0.83	-0.51
C8	2.97	0.42	0.30
C9	-1.72	0.09	0.27
C10	-2.46	0.28	1.39
C11	-3.63	-0.54	1.22
C12	-3.49	-1.15	0.02
O13	-2.32	-0.78	-0.57
H14	0.95	1.69	0.71
H15	0.69	-1.05	0.55
H16	0.23	-1.16	-1.15
H17	2.01	0.61	-1.68
H18	3.98	-0.82	-1.24
H19	3.02	-1.77	-0.02
H20	2.67	0.29	1.33
H21	3.62	1.26	0.11
H22	-2.21	0.93	2.21
H23	-4.45	-0.65	1.90
H24	-4.09	-1.85	-0.53